# Calculated deprotonation enthalpies (isolated molecules, 298.15 K, machine-learned potential, ±0.6 kcal/mol)

## CC(=O)Nc1cccc2cc(C(F)(F)F)[nH]c12

ion formed: atom, deprotonation enthalpy (kcal/mol)
- CC(=O)Nc1cccc2cc(C(F)(F)F)[n-]c12: N, 330.1
- CC(=O)[N-]c1cccc2cc(C(F)(F)F)[nH]c12: N, 336.1
- [CH2-]C(=O)Nc1cccc2cc(C(F)(F)F)[nH]c12: C, 352.8

## NCc1ccc2cccc(-c3ccccc3)c2c1

- [NH-]Cc1ccc2cccc(-c3ccccc3)c2c1: N, 385.7

## CC(C)CNC(=O)C(C=O)CCl

- CC(C)CNC(=O)[C-](C=O)CCl: C, 326.8
- CC(C)C[N-]C(=O)C(C=O)CCl: N, 345.7